Electron affinities of radicals, calculated (gas phase, 298.15 K, from a machine-learned potential, ±0.5 kcal/mol)

radical              anion                 electron affinity (kcal/mol)
C#CC[C](C=O)OC       C#CC[C-](C=O)OC       37.5
C=CCC[C](C=O)CC      C=CCC[C-](C=O)CC      38.8
C=CC[C](C)C=O        C=CC[C-](C)C=O        39.0
CC#C[C](C)C=O        CC#C[C-](C)C=O        41.6
C=C[C](C)C=O         C=C[C-](C)C=O         43.0
C=CC[C](C=O)C(=C)C   C=CC[C-](C=O)C(=C)C   47.0
C=CC([CH]C#N)C=O     C=CC(C=O)[CH-]C#N     47.4
C#C[C](C=O)CCC=C     C#C[C-](C=O)CCC=C     50.4
C=C[C](C=O)CCO       C=C[C-](C=O)CCO       51.2
C=C[C](C=O)CC#N      C=C[C-](C=O)CC#N      54.1
C#CC([CH]C(=O)O)C=O  C#CC(C=O)[CH-]C(=O)O  56.6
C#C[C](C=O)CC(=O)O   C#C[C-](C=O)CC(=O)O   70.2
[C]#CCC(C=O)OC       [C-]#CCC(C=O)OC       76.0
[C]#CC(C=O)CCC=C     [C-]#CC(C=O)CCC=C     78.0
[C]#CC(C=O)CC(=O)O   [C-]#CC(C=O)CC(=O)O   84.6
C#CC(C=O)CC([O])=O   C#CC(C=O)CC(=O)[O-]   90.1